Bond lengths and angles, computed (isolated molecules, atoms numbered as in the SMILES, hydrogens last):

**COC[C@@H](O)CCO**

| bond | length (Å) |
| --- | --- |
| C1-O2 | 1.414 |
| O2-C3 | 1.417 |
| C3-C4 | 1.517 |
| C4-O5 | 1.424 |
| C4-C6 | 1.515 |
| C6-C7 | 1.522 |
| C7-O8 | 1.413 |

| angle | value (degrees) |
| --- | --- |
| C1-O2-C3 | 112.9 |
| O2-C3-C4 | 110.9 |
| C3-C4-O5 | 108.7 |
| C3-C4-C6 | 112.2 |
| O5-C4-C6 | 108.8 |
| C4-C6-C7 | 112.8 |
| C6-C7-O8 | 112.9 |

**COC[C@@H](O)CCc1ccccc1**

| bond | length (Å) |
| --- | --- |
| C1-O2 | 1.409 |
| O2-C3 | 1.413 |
| C3-C4 | 1.511 |
| C4-O5 | 1.420 |
| C4-C6 | 1.514 |
| C6-C7 | 1.532 |
| C7-C8 | 1.504 |
| C8:C9 | 1.395 |
| C9:C10 | 1.391 |
| C10:C11 | 1.390 |
| C11:C12 | 1.391 |
| C12:C13 | 1.390 |
| C13:C8 | 1.395 |

| angle | value (degrees) |
| --- | --- |
| C1-O2-C3 | 112.0 |
| O2-C3-C4 | 107.3 |
| C3-C4-O5 | 109.9 |
| C3-C4-C6 | 111.5 |
| O5-C4-C6 | 108.0 |
| C4-C6-C7 | 113.0 |
| C6-C7-C8 | 112.6 |
| C7-C8-C9 | 120.8 |
| C7-C8-C13 | 120.6 |
| C9-C8-C13 | 118.5 |
| C8-C9-C10 | 120.8 |
| C9-C10-C11 | 120.2 |
| C10-C11-C12 | 119.6 |
| C11-C12-C13 | 120.0 |

**COCC(O)COC**

| bond | length (Å) |
| --- | --- |
| C1-O2 | 1.409 |
| O2-C3 | 1.415 |
| C3-C4 | 1.513 |
| C4-O5 | 1.416 |
| C4-C6 | 1.518 |
| C6-O7 | 1.410 |
| O7-C8 | 1.408 |

| angle | value (degrees) |
| --- | --- |
| C1-O2-C3 | 111.9 |
| O2-C3-C4 | 107.0 |
| C3-C4-O5 | 110.5 |
| C3-C4-C6 | 112.0 |
| O5-C4-C6 | 109.8 |
| C4-C6-O7 | 108.3 |
| C6-O7-C8 | 111.6 |

**COC[C@@H](O)COOC**

| bond | length (Å) |
| --- | --- |
| C1-O2 | 1.409 |
| O2-C3 | 1.408 |
| C3-C4 | 1.514 |
| C4-O5 | 1.415 |
| C4-C6 | 1.515 |
| C6-O7 | 1.420 |
| O7-O8 | 1.456 |
| O8-C9 | 1.415 |

| angle | value (degrees) |
| --- | --- |
| C1-O2-C3 | 111.5 |
| O2-C3-C4 | 108.6 |
| C3-C4-O5 | 105.7 |
| C3-C4-C6 | 110.4 |
| O5-C4-C6 | 112.6 |
| C4-C6-O7 | 113.7 |
| C6-O7-O8 | 107.2 |
| O7-O8-C9 | 105.6 |